Distorted molecules: computed positions (Å) and forces (eV/Å, ±0.009); atoms in the order of the SMILES, hydrogens last

**ClC=C=Cc1cccs1**

Energy above the relaxed shape: 1.188 eV

Positions:
Cl1 0.775 3.956 -1.482
C2 1.631 2.407 -1.084
C3 1.344 1.602 -0.065
C4 0.928 0.807 0.879
C5 -0.034 -0.360 0.654
C6 -0.612 -0.562 -0.534
C7 -1.491 -1.777 -0.278
C8 -1.412 -2.328 0.933
S9 -0.396 -1.449 1.900
H10 2.504 2.261 -1.685
H11 1.258 0.899 1.791
H12 -0.572 -0.108 -1.411
H13 -2.104 -2.287 -0.991
H14 -1.893 -3.173 1.381

Forces:
Cl1 0.553 -1.426 0.470
C2 -0.605 0.038 1.221
C3 -0.121 1.685 -1.852
C4 -2.586 -2.283 -3.881
C5 2.652 3.350 0.127
C6 -3.335 -5.903 4.184
C7 0.479 1.106 -2.563
C8 -0.266 -0.304 0.591
S9 1.276 0.879 1.579
H10 0.157 0.039 -0.319
H11 1.898 0.682 4.878
H12 0.431 2.193 -3.406
H13 -0.221 0.209 -0.706
H14 -0.311 -0.265 -0.323

**CC(=O)O/C=C\P**

Energy above the relaxed shape: 0.200 eV

Positions:
C1 0.473 1.040 2.272
C2 -0.399 0.071 1.539
O3 -1.230 -0.645 2.023
O4 -0.116 0.104 0.204
C5 -0.846 -0.734 -0.615
C6 -0.582 -0.764 -1.919
P7 0.695 0.298 -2.696
H8 0.360 2.033 1.844
H9 1.514 0.746 2.157
H10 0.200 1.046 3.321
H11 -1.600 -1.321 -0.116
H12 -1.197 -1.416 -2.524
H13 1.164 -0.702 -3.597
H14 1.648 0.242 -1.818

Forces:
C1 -0.011 0.008 0.017
C2 -0.011 0.005 0.004
O3 0.005 0.003 0.004
O4 0.035 -0.029 -0.008
C5 -0.129 -0.062 -0.024
C6 0.448 0.225 0.264
P7 -2.830 -0.067 -2.614
H8 -0.003 -0.001 0.000
H9 0.015 -0.001 0.001
H10 0.007 -0.001 -0.010
H11 -0.026 0.034 0.012
H12 0.119 0.093 -0.094
H13 0.118 0.261 0.296
H14 2.264 -0.467 2.153